Computed effects of one substituent (gas phase, 298.15 K, from a machine-learned potential, ±0.5 kcal/mol)

Bond dissociation enthalpy:

substituent  molecule       product                  bond dissociation enthalpy (kcal/mol)
phenyl       CCCNCc1ccccc1  CCC[NH] + [CH2]c1ccccc1  70.2
ethynyl      C#CCNCCC       C#C[CH2] + CCC[NH]       70.5
cyano        CCCNCC#N       CCC[NH] + [CH2]C#N       74.9
methylthio   CCCNCSC        CCC[NH] + [CH2]SC        76.2
mercapto     CCCNCS         CCC[NH] + [CH2]S         78.1
carbamoyl    CCCNCC(N)=O    CCC[NH] + [CH2]C(N)=O    81.2
isopropyl    CCCNCC(C)C     CCC[NH] + [CH2]C(C)C     82.4
aminomethyl  CCCNCCN        CCC[NH] + [CH2]CN        83.2
methoxy      CCCNCOC        CCC[NH] + [CH2]OC        83.7
bromo        CCCNCBr        CCC[NH] + [CH2]Br        87.9
acetoxy      CCCNCOC(C)=O   CCC[NH] + [CH2]OC(C)=O   88.1
fluoro       CCCNCF         CCC[NH] + [CH2]F         91.8

Proton affinity:

substituent    molecule                     product                          proton affinity (kcal/mol)
bromo          O=C(NC(F)Br)c1ccccc1         [OH+]=C(NC(F)Br)c1ccccc1         204.7
formyl         O=CC(F)NC(=O)c1ccccc1        O=CC(F)NC(=[OH+])c1ccccc1        208.3
ethynyl        C#CC(F)NC(=O)c1ccccc1        C#CC(F)NC(=[OH+])c1ccccc1        208.8
H              O=C(NCF)c1ccccc1             [OH+]=C(NCF)c1ccccc1             209.1
methyl         CC(F)NC(=O)c1ccccc1          CC(F)NC(=[OH+])c1ccccc1          212.1
ethyl          CCC(F)NC(=O)c1ccccc1         CCC(F)NC(=[OH+])c1ccccc1         212.8
amino          NC(F)NC(=O)c1ccccc1          NC(F)NC(=[OH+])c1ccccc1          213.4
cyclopropyl    O=C(NC(F)C1CC1)c1ccccc1      [OH+]=C(NC(F)C1CC1)c1ccccc1      214.7
acetoxy        CC(=O)OC(F)NC(=O)c1ccccc1    CC(=O)OC(F)NC(=[OH+])c1ccccc1    215.2
benzyl         O=C(NC(F)Cc1ccccc1)c1ccccc1  [OH+]=C(NC(F)Cc1ccccc1)c1ccccc1  215.4
hydroxymethyl  O=C(NC(F)CO)c1ccccc1         OCC(F)NC(=[OH+])c1ccccc1         216.1
acetamido      CC(=O)NC(F)NC(=O)c1ccccc1    CC(=O)NC(F)NC(=[OH+])c1ccccc1    220.3